Calculated bonds broken and formed (gas phase, 298.15 K, bond dissociation enthalpies in kcal/mol, ±0.5 kcal/mol):

C#CCN(C=O)CSC + O → CO + C#CCN(C=O)CS: ΔH 13.9 kcal/mol
  broken: C-S in C#CCN(C=O)CSC 75.3, O-H in O 118.6
  formed: C-O in CO 91.8, S-H in C#CCN(C=O)CS 88.2

C=C=CCF + CCl → C=C=CC + FCCl: ΔH -0.5 kcal/mol
  broken: C-C in C=C=CCF 80.8, C-Cl in CCl 83.6
  formed: C-C in C=C=CC 80.0, C-Cl in FCCl 84.9